## Reaction energies (computed, gas phase, 298.15 K, from a machine-learned potential, ±0.6 kcal/mol)

reaction: type | reaction enthalpy (kcal/mol) | Gibbs energy of reaction (kcal/mol)
N=CC=CS + bromine, BrBr -> N=CC(Br)C(S)Br: addition of bromine to the C=C bond | -18.7 | -8.3
N=CC=CS + hydrogen chloride, Cl -> N=CC(Cl)CS: addition of hydrogen chloride to the C=C bond | -8.1 | 1.6
CCc1ccnc(N)c1 + nitric acid, O[N+](=O)[O-] -> CCc1ccnc(N)c1[N+](=O)[O-] + water, O: nitration of the aromatic ring with nitric acid | -28.6 | -26.5
CCc1ccnc(N)c1 + methane, C -> ethane, CC + Cc1ccnc(N)c1: exchange of groups with methane | 2.5 | 1.3
CC(=O)NCN=[N+]=[N-] + acetylene, C#C -> CC(=O)NCn1ccnn1: addition of acetylene to the azide | -68.8 | -55.8
COC1OC1CCl + water, O -> COC(O)C(O)CCl: opening of the epoxide with water | -26.9 | -15.6
COC1OC1CCl + chlorine, ClCl -> COC1OC1C(Cl)Cl + hydrogen chloride, Cl: chlorination of a saturated carbon | -26.3 | -25.6
C=C(C)[SiH3] + hydrogen bromide, Br -> CC([SiH3])CBr: addition of hydrogen bromide to the C=C bond | -15.2 | -4.5
C=C(C)[SiH3] + hydrogen chloride, Cl -> CC(C)([SiH3])Cl: addition of hydrogen chloride to the C=C bond | -15.3 | -4.3
CC(C)CC(=O)NCS + chlorine, ClCl -> CC(C)(Cl)CC(=O)NCS + hydrogen chloride, Cl: chlorination of a saturated carbon | -33.4 | -31.9
CC(C)CC(=O)NCS + methane, C -> CCC(C)C + O=CNCS: exchange of groups with methane | 10.1 | 7.9